Distorted molecules: computed positions (Å) and forces (meV/Å, ±9); atoms in the order of the SMILES, hydrogens last

COC[C@@H]1C=C[C@H](Br)C=C1

Energy above the relaxed shape: 6669 meV

atom  x (Å)   y (Å)   z (Å)   Fx (meV/Å)  Fy (meV/Å)  Fz (meV/Å)
C1    0.830   3.257   0.598   4693        -2960       12786
O2    0.387   1.897   1.226   2347        1952        -4732
C3    0.970   0.937   0.156   -5499       191         2438
C4    0.238   -0.328  0.803   4423        -3980       -6852
C5    0.803   -1.611  -0.229  14093       13926       15272
C6    0.323   -2.271  -1.006  -12290      -10397      -10961
C7    -1.200  -2.213  -1.011  -1290       -4147       -3189
Br8   -1.728  -1.683  -2.857  -42         264         -676
C9    -1.851  -1.339  -0.153  -426        2434        1603
C10   -1.141  -0.503  0.561   -2207       5038        5516
H11   0.449   3.629   -0.168  -3568       2199        -7074
H12   2.001   3.283   0.700   -2191       -172        -940
H13   0.546   3.884   1.538   331         -398        -1945
H14   2.026   0.946   0.227   979         -139        -146
H15   0.495   1.264   -0.866  1191        -985        1821
H16   0.642   -0.669  1.715   178         419         1362
H17   2.014   -1.602  -0.129  -2603       -193        -175
H18   0.666   -3.031  -1.597  1346        -1485       -1504
H19   -1.826  -3.200  -1.027  1896        1186        242
H20   -2.893  -1.144  -0.099  -841        -693        -349
H21   -1.563  0.303   1.399   -519        -2063       -2499

Bond to hydrogen, length, relaxed length, force on H away from its neighbour:
C1–H11 0.933 1.094 8142
C1–H12 1.176 1.094 -2268
C1–H13 1.165 1.087 -1864
C3–H14 1.058 1.097 966
C3–H15 1.173 1.097 -2343
C4–H16 1.054 1.095 1111
C5–H17 1.215 1.084 -2610
C6–H18 1.022 1.081 2426
C7–H19 1.169 1.087 -2020
C9–H20 1.061 1.081 681
C10–H21 1.237 1.081 -2860

C=C(C)c1cccc(C(F)(F)F)c1

Energy above the relaxed shape: 224 meV

atom  x (Å)   y (Å)   z (Å)   Fx (meV/Å)  Fy (meV/Å)  Fz (meV/Å)
C1    2.602   0.664   -1.533  -883        -383        1303
C2    1.915   0.381   -0.374  376         316         -2371
C3    2.517   0.557   0.961   219         699         640
C4    0.513   -0.059  -0.453  -1397       67          767
C5    -0.001  -0.775  -1.542  -976        138         630
C6    -1.352  -1.184  -1.576  1343        28          -493
C7    -2.198  -0.895  -0.525  -500        -618        -857
C8    -1.719  -0.200  0.553   400         891         723
C9    -2.657  0.185   1.656   1165        -40         1790
F10   -3.239  1.357   1.484   -303        450         -450
F11   -3.605  -0.711  1.874   -345        -314        -209
F12   -1.976  0.308   2.858   -374        -201        -991
C13   -0.395  0.241   0.611   361         -1097       -1526
H14   3.633   0.986   -1.451  -68         -20         -223
H15   2.129   0.590   -2.523  347         77          613
H16   2.393   -0.317  1.590   -50         -142        98
H17   3.565   0.790   0.872   429         -121        -62
H18   2.097   1.423   1.496   -145        -321        -135
H19   0.654   -1.017  -2.343  330         -276        -534
H20   -1.696  -1.761  -2.431  -14         169         225
H21   -3.215  -1.256  -0.592  -57         155         289
H22   -0.028  0.732   1.468   143         543         774

Bond to hydrogen, length, relaxed length, force on H away from its neighbour:
C1–H14 1.083 1.081 -88
C1–H15 1.100 1.080 -706
C3–H16 1.084 1.090 177
C3–H17 1.077 1.087 396
C3–H18 1.101 1.091 -263
C5–H19 1.063 1.081 669
C6–H20 1.087 1.081 -262
C7–H21 1.081 1.080 -16
C13–H22 1.054 1.079 932

CO[C@](O)(CO)[S@](C)=O

Energy above the relaxed shape: 1860 meV

atom  x (Å)   y (Å)   z (Å)   Fx (meV/Å)  Fy (meV/Å)  Fz (meV/Å)
C1    0.585   -2.193  1.103   -3282       2936        -7382
O2    0.740   -0.673  1.058   -1456       -1134       -552
C3    0.182   -0.038  -0.105  -291        -1254       1484
O4    -1.098  -0.567  -0.535  1593        399         3462
C5    1.124   -0.148  -1.272  4802        1738        1965
O6    0.600   0.252   -2.430  -2822       3567        -2616
S7    0.040   1.855   0.402   1551        -4097       3409
C8    -1.447  1.540   1.348   -158        -1145       -1476
O9    -0.242  2.501   -0.828  -1285       2111        -3677
H10   1.101   -2.504  1.865   2550        -1534       4328
H11   1.069   -2.542  0.105   -777        193         1819
H12   -0.523  -2.496  1.038   1800        597         510
H13   -1.003  -0.390  -1.433  -387        181         -3010
H14   1.581   -1.130  -1.472  -551        67          652
H15   2.110   0.560   -0.997  -2219       -1667       -323
H16   0.244   1.239   -2.360  1192        -2817       93
H17   -1.721  2.488   1.664   -914        1747        745
H18   -1.253  0.896   2.187   380         -227        216
H19   -2.191  1.077   0.677   274         339         355

Bond to hydrogen, length, relaxed length, force on H away from its neighbour:
C1–H10 0.971 1.083 5241
C1–H11 1.163 1.091 -1943
C1–H12 1.151 1.087 -1920
O4–H13 0.920 0.969 2932
C5–H14 1.101 1.089 -407
C5–H15 1.245 1.093 -2778
O6–H16 1.052 0.972 -3041
C8–H17 1.036 1.086 2067
C8–H18 1.075 1.089 373
C8–H19 1.104 1.086 -543